Reaction thermochemistry, calculated (gas phase, 298.15 K, ±0.5 kcal/mol):

reaction	type	heat of reaction (kcal/mol)
NCC(O)O = NC=CO + O	loss of water	14.8
NCC(O)O = NCC(=O)O + [H][H]	loss of hydrogen from the alcohol	4.6
CN(C)C1CCN1 + ClCl = CN(CCl)C1CCN1 + Cl	chlorination of a saturated carbon	-35.3
CN(C)C1CCN1 + ClCl = CN(C)C1CC(Cl)N1 + Cl	chlorination of a saturated carbon	-35.0
C=CC1CC1=O + Br = CC(Br)C1CC1=O	addition of hydrogen bromide to the C=C bond	-19.4
C=CC1CC1=O + C=CC=C = O=C1CC1C1CC=CCC1	Diels-Alder reaction with 1,3-butadiene	-40.1
CN1CC(F)CC1=O + ClCl = CN1C(=O)CC(F)C1Cl + Cl	chlorination of a saturated carbon	-32.5
CN1CC(F)CC1=O + ClCl = CN1CC(F)(Cl)CC1=O + Cl	chlorination of a saturated carbon	-30.1
C#CC1CN1 + ClCl = C#CC1NC1Cl + Cl	chlorination of a saturated carbon	-28.8
C#CC1CN1 + ClCl = C#CC1(Cl)CN1 + Cl	chlorination of a saturated carbon	-26.8